Enthalpies of isomers (computed, isolated molecules, 298.15 K, ±0.2 kcal/mol)

C10H9N3O2:

{"isomer": "N#C/C=N/OC(=O)Cc1ccc(N)cc1", "delta_h_relative_to_the_lowest_isomer_listed_kcal_per_mol": 0.7}
{"isomer": "N#C/C=N\\OC(=O)Cc1ccc(N)cc1", "delta_h_relative_to_the_lowest_isomer_listed_kcal_per_mol": 0.0}

C5H11NOSi:

{"isomer": "C=CO[C@@H]([SiH3])/C=C/N", "delta_h_relative_to_the_lowest_isomer_listed_kcal_per_mol": 1.4}
{"isomer": "C=CO[C@@H]([SiH3])/C=C\\N", "delta_h_relative_to_the_lowest_isomer_listed_kcal_per_mol": 0.0}

C14H11Cl:

{"isomer": "Clc1ccc(/C=C\\c2ccccc2)cc1", "delta_h_relative_to_the_lowest_isomer_listed_kcal_per_mol": 2.9}
{"isomer": "Clc1ccc(/C=C/c2ccccc2)cc1", "delta_h_relative_to_the_lowest_isomer_listed_kcal_per_mol": 0.0}

C12H13F2NO:

{"isomer": "C=CO[C@@H](/C=C\\c1ccc(N)cc1)C(F)F", "delta_h_relative_to_the_lowest_isomer_listed_kcal_per_mol": 1.0}
{"isomer": "C=CO[C@@H](/C=C/c1ccc(N)cc1)C(F)F", "delta_h_relative_to_the_lowest_isomer_listed_kcal_per_mol": 0.0}

C10H13N3:

{"isomer": "c1ncc2c(n1)[C@@H]1CCNC[C@H]1C2", "delta_h_relative_to_the_lowest_isomer_listed_kcal_per_mol": 2.2}
{"isomer": "c1ncc2c(n1)[C@@H]1CCNC[C@@H]1C2", "delta_h_relative_to_the_lowest_isomer_listed_kcal_per_mol": 0.0}

C13H22BrN5O4S:

{"isomer": "NS(=O)(=O)[C@@]1(C(/N=N\\[C@@H]2CCCOC2)=N\\O)C[C@H]2CNC[C@H]2[C@@H]1Br", "delta_h_relative_to_the_lowest_isomer_listed_kcal_per_mol": 3.6}
{"isomer": "NS(=O)(=O)[C@@]1(C(/N=N/[C@@H]2CCCOC2)=N\\O)C[C@H]2CNC[C@H]2[C@H]1Br", "delta_h_relative_to_the_lowest_isomer_listed_kcal_per_mol": 0.0}